Computed reaction thermochemistry (isolated molecules, 298.15 K, ±3 kJ/mol)

reaction: type; ΔH (kJ/mol); Gibbs energy of reaction (kJ/mol)
N#CCSC(=O)CCC(=O)O + methylamine, CN = CNC(=O)CCC(=O)SCC#N + water, O: condensation of the acid with methylamine; -29; -27
N#CCSC(=O)CCF + water, O = NC(=O)CSC(=O)CCF: addition of water to the C≡N bond; -94; -44
N#Cc1ccc(CC(=O)SCCC(=O)O)cc1 + methane, C = CCCSC(=O)Cc1ccc(C#N)cc1 + formic acid, O=CO: exchange of groups with methane; 40; 30
NC(=O)CSC(=O)CC1CC1 + methane, C = acetamide, CC(N)=O + CSC(=O)CC1CC1: exchange of groups with methane; 18; -1
NCC(=O)SCB(O)O + methane, C = CC(=O)SCB(O)O + methylamine, CN: exchange of groups with methane; 12; 2
NCCC(=O)SCOc1ccccc1 + hydrogen peroxide, OO = NCCC(=O)S(=O)COc1ccccc1 + water, O: oxidation of the sulfur atom with hydrogen peroxide; -158; -155